Electron affinities of radicals (computed, isolated molecules, 298.15 K, ±0.6 kcal/mol):

radical: anion; electron affinity (kcal/mol)
CC(C)CC=Cc1cccc(C[O])c1: CC(C)CC=Cc1cccc(C[O-])c1; 50.6